A molecule relaxed and distorted: computed positions (Å); atoms in the order of the SMILES, hydrogens last

# C=CC[C@H](C=C)S/C=C\C(F)F

Relaxed:
atom x y z
C1 -2.682 3.030 0.496
C2 -1.922 2.156 1.152
C3 -0.523 1.804 0.750
C4 -0.392 0.324 0.373
C5 -0.667 -0.586 1.523
C6 -1.564 -1.572 1.494
S7 1.330 0.110 -0.209
C8 1.299 -1.563 -0.703
C9 2.133 -2.104 -1.596
C10 3.146 -1.325 -2.351
F11 3.262 -1.824 -3.611
F12 4.380 -1.441 -1.777
H13 -3.688 3.254 0.820
H14 -2.313 3.549 -0.380
H15 -2.323 1.649 2.022
H16 0.168 2.009 1.573
H17 -0.216 2.419 -0.097
H18 -1.060 0.098 -0.459
H19 -0.076 -0.408 2.416
H20 -2.159 -1.760 0.610
H21 -1.731 -2.205 2.353
H22 0.580 -2.184 -0.182
H23 2.102 -3.167 -1.795
H24 2.912 -0.264 -2.422

4.898 eV higher:
atom x y z
C1 -2.708 2.921 0.532
C2 -1.953 2.172 1.174
C3 -0.469 1.927 0.668
C4 -0.349 0.266 0.321
C5 -0.759 -0.686 1.607
C6 -1.586 -1.556 1.542
S7 1.430 0.171 -0.189
C8 1.158 -1.591 -0.690
C9 2.129 -2.102 -1.530
C10 3.186 -1.428 -2.377
F11 3.176 -1.800 -3.721
F12 4.409 -1.403 -1.731
H13 -3.663 3.154 0.804
H14 -2.362 3.457 -0.304
H15 -2.327 1.676 2.035
H16 0.287 1.911 1.430
H17 -0.207 2.428 -0.072
H18 -0.959 0.127 -0.513
H19 -0.126 -0.381 2.486
H20 -2.005 -1.689 0.631
H21 -1.639 -2.114 2.254
H22 0.560 -2.201 -0.185
H23 2.149 -3.103 -1.899
H24 2.986 -0.292 -2.510